Computed positions (Å) and forces (eV/Å, ±0.009), one bond to hydrogen stretched or pressed. Atoms in the order of the SMILES, hydrogens last

molecule	bond	relaxed length (Å)	length (Å)	force on H, away from its neighbour (eV/Å)	energy above the relaxed shape (eV)
CC(C)c1cccc(Cc2ccccc2)c1	C1–H17	1.09	1.00	3.70	0.15

## CC(C)c1cccc(Cc2ccccc2)c1

34
positions, forces
C 1.70 2.46 0.86 -0.77 -3.26 -1.02
C 1.71 2.37 -0.66 -0.02 -0.07 0.00
C 0.71 3.37 -1.26 0.02 0.02 0.03
C 1.43 0.96 -1.13 -0.02 -0.01 -0.02
C 2.39 0.24 -1.84 -0.03 0.01 0.00
C 2.12 -1.05 -2.27 0.00 0.01 0.00
C 0.90 -1.64 -2.00 0.00 0.00 0.00
C -0.07 -0.95 -1.29 0.01 0.02 0.00
C -1.41 -1.57 -0.97 -0.01 -0.02 -0.01
C -1.68 -1.65 0.51 -0.01 0.01 -0.01
C -2.78 -1.02 1.08 0.00 -0.01 0.01
C -3.03 -1.10 2.45 -0.01 0.01 -0.02
C -2.17 -1.82 3.27 0.00 -0.01 0.04
C -1.06 -2.46 2.71 0.03 -0.01 -0.01
C -0.82 -2.37 1.34 -0.03 0.00 0.02
C 0.21 0.35 -0.86 0.03 -0.01 -0.03
H 1.92 3.39 1.17 0.82 3.44 1.09
H 2.43 1.77 1.30 -0.03 -0.05 -0.02
H 0.72 2.20 1.26 -0.01 -0.07 -0.02
H 2.71 2.64 -1.01 0.01 0.00 0.00
H 0.96 4.38 -0.96 0.00 -0.01 0.00
H 0.72 3.32 -2.35 0.00 0.00 -0.03
H -0.30 3.15 -0.92 -0.02 0.00 0.00
H 3.34 0.70 -2.06 0.01 0.00 0.00
H 2.88 -1.60 -2.83 0.01 -0.01 0.00
H 0.69 -2.65 -2.34 0.00 -0.01 0.00
H -2.21 -0.99 -1.44 0.00 0.00 0.01
H -1.45 -2.57 -1.40 0.00 0.01 0.00
H -3.46 -0.46 0.45 0.00 0.00 0.00
H -3.89 -0.60 2.88 0.00 0.00 0.00
H -2.35 -1.89 4.33 0.00 0.00 -0.02
H -0.38 -3.02 3.34 -0.01 0.01 0.00
H 0.05 -2.86 0.92 0.02 -0.01 -0.01
H -0.55 0.89 -0.29 -0.01 0.01 0.01